**Enthalpies of isomers (computed, gas phase, 298.15 K)**

**C6H10N2O3 (±0.9 kJ/mol)**

isomer	enthalpy above the lowest of these (kJ/mol)
CC(=O)N[C@@H](O)[C@@H](O)CC#N	3
CC(=O)N[C@@H](O)[C@H](O)CC#N	0

**C10H13N3O2 (±1 kJ/mol)**

isomer	enthalpy above the lowest of these (kJ/mol)
COc1cc2c(cn1)[C@@H](NC(C)=O)[C@H]2N	1
COc1cc2c(cn1)[C@@H](NC(C)=O)[C@@H]2N	0

**C7H8ClNO2S3 (±1 kJ/mol)**

isomer	enthalpy above the lowest of these (kJ/mol)
CO/C=C\Sc1sc(OCS)nc1Cl	9
CO/C=C/Sc1sc(OCS)nc1Cl	0

**C4H3F3O4 (±2 kJ/mol)**

isomer	enthalpy above the lowest of these (kJ/mol)
O=C(CO)C(=O)OC(F)(F)F	122
COC(=O)C(=O)OC(F)(F)F	91
O=C(O)C(=O)COC(F)(F)F	86
O=C(O)CC(=O)OC(F)(F)F	9
O=C(O)C(C(=O)O)C(F)(F)F	0

**C10H19N3O3S (±1.1 kJ/mol)**

isomer	enthalpy above the lowest of these (kJ/mol)
CSCN(C)[C@@H]1CNC[C@H](/C(=N/O)C(=O)O)C1	17
CSCN(C)[C@@H]1CNC[C@@H](/C(=N/O)C(=O)O)C1	14
CSCN(C)[C@@H]1CNC[C@@H](/C(=N\O)C(=O)O)C1	10
CSCN(C)[C@@H]1CNC[C@H](/C(=N\O)C(=O)O)C1	0

**C10H19ClOSi (±1 kJ/mol)**

isomer	enthalpy above the lowest of these (kJ/mol)
C=C[C@@H](CCl)OC/C=C\[Si](C)(C)C	8
C=C[C@@H](CCl)OC/C=C/[Si](C)(C)C	0

**C10H16O (±2 kJ/mol)**

isomer	enthalpy above the lowest of these (kJ/mol)
COC[C@@H]1C=C(C2CCC2)C1	249
CC(C)(C)[C@@H]1C=C([C@H]2CO2)C1	217
CC(C)(C)C1=C[C@@H]([C@@H]2CO2)C1	213
CC(=O)C[C@@H]1C=C1C(C)(C)C	184
COCC1=CCC[C@@H]1C1CC1	161
C=CC[C@@H]1CCC=C1COC	137
CC(C)C1=CCC[C@@H]1[C@H]1CO1	124
C=CC[C@@H]1CCC=C[C@H]1OC	122
CC(C)[C@@H]1CCC=C[C@H]1C=O	32
CC(C)(C)C1=CCC[C@@H]1C=O	28
CC[C@@H]1CCC=C1CC(C)=O	9
CC(=O)C[C@@H]1C=CCC[C@H]1C	0

**C5H6ClNO3 (±0.8 kJ/mol)**

isomer	enthalpy above the lowest of these (kJ/mol)
O=C(C[C@@H]1CO1)O/N=C/Cl	9
O=C(C[C@@H]1CO1)O/N=C\Cl	0